# Calculated bond strengths (isolated molecules, 298.15 K, machine-learned potential, ±1.9 kJ/mol)

## CC(=O)CCCBr

bond	radicals formed	bond dissociation enthalpy (kJ/mol)
C-Br	[CH2]CCC(C)=O + [Br]	303
C-C	[CH2]C(C)=O + [CH2]CBr	348
C-C	C[C]=O + [CH2]CCBr	356
C-C	[CH3] + O=[C]CCCBr	358
C-C	[CH2]CC(C)=O + [CH2]Br	380
C-H	CC(=O)[CH]CCBr + [H]	390
C-H	[CH2]C(=O)CCCBr + [H]	404
C-H	CC(=O)C[CH]CBr + [H]	410
C-H	CC(=O)CC[CH]Br + [H]	415

## CC(=O)CCCC#N

bond	radicals formed	bond dissociation enthalpy (kJ/mol)
C-C	[CH2]CC(C)=O + [CH2]C#N	354
C-C	C[C]=O + [CH2]CCC#N	356
C-C	[CH3] + N#CCCC[C]=O	359
C-C	[CH2]C(C)=O + [CH2]CC#N	363
C-H	CC(=O)[CH]CCC#N + [H]	391
C-H	CC(=O)CC[CH]C#N + [H]	392
C-H	[CH2]C(=O)CCCC#N + [H]	404
C-H	CC(=O)C[CH]CC#N + [H]	421
C-C	[CH2]CCC(C)=O + [C]#N	513